Computed isomers (gas phase, 298.15 K, ±0.3 kcal/mol):

**C14H12O3**

{"isomer": "O=C1OC[C@@H](c2ccco2)[C@@H]1c1ccccc1", "enthalpy_above_the_lowest_of_these_kcal_per_mol": 0.0}
{"isomer": "O=C1OC[C@@H](c2ccco2)[C@H]1c1ccccc1", "enthalpy_above_the_lowest_of_these_kcal_per_mol": 1.5}

**C6H11NO3S**

{"isomer": "COCCC(=O)SCC(N)=O", "enthalpy_above_the_lowest_of_these_kcal_per_mol": 0.0}
{"isomer": "CS(=O)(=O)N1CCCCC1=O", "enthalpy_above_the_lowest_of_these_kcal_per_mol": 2.2}
{"isomer": "C=CS(=O)(=O)CCNC(C)=O", "enthalpy_above_the_lowest_of_these_kcal_per_mol": 16.6}
{"isomer": "CS(=O)(=O)C/C(=N\\O)C1CC1", "enthalpy_above_the_lowest_of_these_kcal_per_mol": 64.4}

**C16H27N5OS**

{"isomer": "O[C@@H](c1nnc[nH]1)[C@@H]1CNCS[C@@H]1C[C@@H]1C[C@@H]2CCCN[C@@H]2C1", "enthalpy_above_the_lowest_of_these_kcal_per_mol": 0.0}
{"isomer": "O[C@@H](c1nnc[nH]1)[C@@H]1CNCS[C@@H]1C[C@@H]1C[C@H]2CCCN[C@@H]2C1", "enthalpy_above_the_lowest_of_these_kcal_per_mol": 1.0}
{"isomer": "O[C@@H](c1nnc[nH]1)[C@@H]1CNCS[C@@H]1C[C@H]1C[C@H]2CCCN[C@H]2C1", "enthalpy_above_the_lowest_of_these_kcal_per_mol": 1.6}
{"isomer": "O[C@@H](c1nnc[nH]1)[C@@H]1CNCS[C@@H]1C[C@@H]1C[C@H]2CCCN[C@H]2C1", "enthalpy_above_the_lowest_of_these_kcal_per_mol": 3.3}